Conformers (computed, gas phase, atoms numbered as in the SMILES, hydrogens last, ±0.4 kJ/mol)

C=CO[C@H](/C=C\CCl)C1CCC1:

conformer	shape	relative energy (kJ/mol)
1	C1-C2-O3-C4 3°; C2-O3-C4-C5 -76°; O3-C4-C5-C6 144°; C5-C6-C7-Cl8 -114°; O3-C4-C9-C10 -53°	0.0
2	C1-C2-O3-C4 2°; C2-O3-C4-C5 -76°; O3-C4-C5-C6 148°; C5-C6-C7-Cl8 99°; O3-C4-C9-C10 -52°	0.6
3	C1-C2-O3-C4 -175°; C2-O3-C4-C5 -70°; O3-C4-C5-C6 127°; C5-C6-C7-Cl8 -108°; O3-C4-C9-C10 -65°	4.7
4	C1-C2-O3-C4 2°; C2-O3-C4-C5 -73°; O3-C4-C5-C6 -38°; C5-C6-C7-Cl8 115°; O3-C4-C9-C10 -67°	4.9
5	C1-C2-O3-C4 4°; C2-O3-C4-C5 -73°; O3-C4-C5-C6 -31°; C5-C6-C7-Cl8 -132°; O3-C4-C9-C10 177°	5.0

C=CO[C@H](/C=C/CCl)CC#N:

conformer	shape	relative energy (kJ/mol)
1	C1-C2-O3-C4 8°; C2-O3-C4-C5 -82°; O3-C4-C5-C6 -6°; C5-C6-C7-Cl8 -117°; O3-C4-C9-C10 -179°	0.0
2	C1-C2-O3-C4 0°; C2-O3-C4-C5 -75°; O3-C4-C5-C6 146°; C5-C6-C7-Cl8 2°; O3-C4-C9-C10 -175°	0.9
3	C1-C2-O3-C4 1°; C2-O3-C4-C5 -159°; O3-C4-C5-C6 0°; C5-C6-C7-Cl8 116°; O3-C4-C9-C10 -174°	1.3
4	C1-C2-O3-C4 9°; C2-O3-C4-C5 -83°; O3-C4-C5-C6 -6°; C5-C6-C7-Cl8 2°; O3-C4-C9-C10 -65°	2.1
5	C1-C2-O3-C4 6°; C2-O3-C4-C5 -79°; O3-C4-C5-C6 -16°; C5-C6-C7-Cl8 -2°; O3-C4-C9-C10 62°	2.3

C=CO[C@H](/C=C\CCl)CC#N:

conformer	shape	relative energy (kJ/mol)
1	C1-C2-O3-C4 2°; C2-O3-C4-C5 -75°; O3-C4-C5-C6 147°; C5-C6-C7-Cl8 -113°; O3-C4-C9-C10 -175°	0.0
2	C1-C2-O3-C4 0°; C2-O3-C4-C5 -160°; O3-C4-C5-C6 146°; C5-C6-C7-Cl8 -124°; O3-C4-C9-C10 -174°	4.9
3	C1-C2-O3-C4 3°; C2-O3-C4-C5 -77°; O3-C4-C5-C6 153°; C5-C6-C7-Cl8 95°; O3-C4-C9-C10 -62°	6.9
4	C1-C2-O3-C4 4°; C2-O3-C4-C5 -77°; O3-C4-C5-C6 144°; C5-C6-C7-Cl8 -114°; O3-C4-C9-C10 -63°	7.7
5	C1-C2-O3-C4 2°; C2-O3-C4-C5 -73°; O3-C4-C5-C6 -31°; C5-C6-C7-Cl8 119°; O3-C4-C9-C10 65°	8.3

C=CO[C@H](/C=C/CCl)OC(C)=O:

conformer	shape	relative energy (kJ/mol)
1	C1-C2-O3-C4 1°; C2-O3-C4-C5 -165°; O3-C4-C5-C6 5°; C5-C6-C7-Cl8 -118°; O3-C4-O9-C10 -132°	0.0
2	C1-C2-O3-C4 0°; C2-O3-C4-C5 -166°; O3-C4-C5-C6 6°; C5-C6-C7-Cl8 119°; O3-C4-O9-C10 -134°	0.2
3	C1-C2-O3-C4 -168°; C2-O3-C4-C5 -160°; O3-C4-C5-C6 8°; C5-C6-C7-Cl8 -1°; O3-C4-O9-C10 -97°	1.1
4	C1-C2-O3-C4 -165°; C2-O3-C4-C5 -166°; O3-C4-C5-C6 127°; C5-C6-C7-Cl8 120°; O3-C4-O9-C10 -102°	1.3
5	C1-C2-O3-C4 -166°; C2-O3-C4-C5 -162°; O3-C4-C5-C6 -130°; C5-C6-C7-Cl8 118°; O3-C4-O9-C10 -101°	1.5

C=CO[C@H](/C=C\CCl)OC(C)=O:

conformer	shape	relative energy (kJ/mol)
1	C1-C2-O3-C4 -2°; C2-O3-C4-C5 -166°; O3-C4-C5-C6 139°; C5-C6-C7-Cl8 -116°; O3-C4-O9-C10 -140°	0.0
2	C1-C2-O3-C4 0°; C2-O3-C4-C5 -166°; O3-C4-C5-C6 145°; C5-C6-C7-Cl8 123°; O3-C4-O9-C10 -134°	0.8
3	C1-C2-O3-C4 -168°; C2-O3-C4-C5 -169°; O3-C4-C5-C6 167°; C5-C6-C7-Cl8 102°; O3-C4-O9-C10 -119°	3.3
4	C1-C2-O3-C4 -167°; C2-O3-C4-C5 -169°; O3-C4-C5-C6 136°; C5-C6-C7-Cl8 -118°; O3-C4-O9-C10 -155°	4.6
5	C1-C2-O3-C4 -5°; C2-O3-C4-C5 -164°; O3-C4-C5-C6 -68°; C5-C6-C7-Cl8 -110°; O3-C4-O9-C10 -163°	5.0

C=CO[C@H](/C=C/CCl)[N+](=O)[O-]:

conformer	shape	relative energy (kJ/mol)
1	C1-C2-O3-C4 -3°; C2-O3-C4-C5 -171°; O3-C4-C5-C6 136°; C5-C6-C7-Cl8 119°; O3-C4-N9-O10 -147°	0.0
2	C1-C2-O3-C4 -4°; C2-O3-C4-C5 -170°; O3-C4-C5-C6 -3°; C5-C6-C7-Cl8 0°; O3-C4-N9-O10 -154°	0.7
3	C1-C2-O3-C4 -3°; C2-O3-C4-C5 -172°; O3-C4-C5-C6 134°; C5-C6-C7-Cl8 -120°; O3-C4-N9-O10 36°	1.3
4	C1-C2-O3-C4 -4°; C2-O3-C4-C5 -168°; O3-C4-C5-C6 -118°; C5-C6-C7-Cl8 1°; O3-C4-N9-O10 32°	5.3
5	C1-C2-O3-C4 -167°; C2-O3-C4-C5 -170°; O3-C4-C5-C6 140°; C5-C6-C7-Cl8 121°; O3-C4-N9-O10 -156°	8.0